**Conformers of C=Cc1ccc(Br)nc1, calculated (isolated molecules, atoms numbered as in the SMILES, hydrogens last, from a machine-learned potential, ±0.1 kcal/mol)**

conformer: shape | relative energy (kcal/mol)
- 1: C1-C2-C3-C4 0° | 0.00
- 2: C1-C2-C3-C4 179° | 0.56